## Computed conformers of N#C[C@@H]1N[C@@H](/C=C/c2ccccc2)CCS1 (isolated molecules, atoms numbered as in the SMILES, hydrogens last, ±0.004 eV)

conformer  shape                                                                     ΔE (eV)
1          N4-C5-C6-C7 -118°; C6-C7-C8-C9 -4°; C2 on C3 axial; C6 on C5 equatorial   0.000
2          N4-C5-C6-C7 -117°; C6-C7-C8-C9 -10°; C2 on C3 axial; C6 on C5 equatorial  0.035
3          N4-C5-C6-C7 122°; C6-C7-C8-C9 -16°; C2 on C3 axial; C6 on C5 equatorial   0.094
4          N4-C5-C6-C7 -6°; C6-C7-C8-C9 -12°                                         0.221
5          N4-C5-C6-C7 -5°; C6-C7-C8-C9 -168°                                        0.222